Computed isomers (isolated molecules, 298.15 K)

C15H27N (±1.1 kJ/mol)

| isomer | relative enthalpy (kJ/mol) |
| --- | --- |
| C1CC[C@H]2CC[C@@H]3CCCN[C@@H]3CC[C@H]2C1 | 29 |
| C1CC[C@H]2CC[C@@H]3CCCN[C@H]3CC[C@H]2C1 | 28 |
| C1CC[C@@H]2CC[C@H]3NCCC[C@H]3CC[C@H]2C1 | 17 |
| C1CC[C@@H]2CC[C@H]3NCCC[C@@H]3CC[C@H]2C1 | 0 |

C8H18OSi (±1.9 kJ/mol)

| isomer | relative enthalpy (kJ/mol) |
| --- | --- |
| COC[C@@H]1C[C@H]1[Si](C)(C)C | 189 |
| C[Si](C)(C)[C@@H](O)CC1CC1 | 166 |
| COC/C(C)=C/[Si](C)(C)C | 160 |
| CC/C=C/OC[Si](C)(C)C | 160 |
| CC(C)[C@@H]1O[C@H]1[Si](C)(C)C | 159 |
| C=CCC[C@@H](O)[Si](C)(C)C | 145 |
| C[Si](C)(C)C[C@@H](O)C1CC1 | 139 |
| CCCO/C=C/[Si](C)(C)C | 129 |
| C=C(C)C[C@@H](O)[Si](C)(C)C | 122 |
| C/C(=C\[Si](C)(C)C)CCO | 114 |
| CCCC(=O)C[Si](C)(C)C | 33 |
| CC(C)/C=C\O[Si](C)(C)C | 0 |

C5H12OSi (±0.7 kJ/mol)

| isomer | relative enthalpy (kJ/mol) |
| --- | --- |
| O[C@@H]1CC[C@H]([SiH3])C1 | 1 |
| O[C@@H]1CC[C@@H]([SiH3])C1 | 0 |